Conformers of CS(=O)(=O)[C@@H]1C[C@H](C#N)C(=O)O1, computed (isolated molecules, atoms numbered as in the SMILES, hydrogens last, from a machine-learned potential, ±0.1 kcal/mol):

conformer	shape	ΔE (kcal/mol)
1	C1-S2-C5-C6 170°	0.00
2	C1-S2-C5-C6 172°	0.13
3	C1-S2-C5-C6 72°	1.69
4	C1-S2-C5-C6 -65°	4.52
5	C1-S2-C5-C6 -67°	5.00

19
CS(=O)(=O)[C@@H]1C[C@H](C#N)C(=O)O1 conformer 1, 0.00 kcal/mol
C 1.5606 1.3850 2.0742
S -0.0754 1.0643 1.5110
O -0.8141 2.2897 1.4501
O -0.5903 -0.0677 2.2172
C 0.1640 0.5738 -0.2066
C -1.1444 0.0304 -0.7802
C -0.6316 -1.0734 -1.7045
C -1.5535 -2.1826 -1.9019
N -2.3145 -3.0381 -2.0557
C 0.6818 -1.5056 -1.0491
O 1.2927 -2.5106 -1.1957
O 1.1142 -0.4814 -0.2553
H 2.1414 0.4707 1.9998
H 1.4560 1.6932 3.1121
H 1.9905 2.1882 1.4822
H 0.5502 1.4411 -0.7424
H -1.7195 0.7950 -1.2901
H -1.7452 -0.4038 0.0179
H -0.3630 -0.6682 -2.6831

19
CS(=O)(=O)[C@@H]1C[C@H](C#N)C(=O)O1 conformer 2, 0.13 kcal/mol
C -2.1412 -1.7638 0.0480
S -1.1288 -0.6496 -0.8647
O 0.0782 -1.3234 -1.2415
O -1.9254 0.0318 -1.8407
C -0.6465 0.5904 0.3527
C 0.4016 1.5179 -0.2757
C 1.7275 0.9914 0.2878
C 2.6284 0.3986 -0.6959
N 3.3683 -0.0186 -1.4787
C 1.3242 -0.0185 1.3680
O 2.0305 -0.6359 2.0924
O -0.0407 -0.0677 1.4491
H -3.0263 -1.2382 0.3952
H -1.5615 -2.1714 0.8705
H -2.4165 -2.5476 -0.6542
H -1.5433 1.0988 0.6970
H 0.2267 2.5386 0.0507
H 0.3628 1.4908 -1.3613
H 2.2819 1.7766 0.8014

19
CS(=O)(=O)[C@@H]1C[C@H](C#N)C(=O)O1 conformer 3, 1.69 kcal/mol
C -1.3134 1.2913 1.5188
S -0.5007 2.0254 0.1369
O -1.4432 2.2234 -0.9234
O 0.3086 3.1026 0.6092
C 0.6068 0.7320 -0.4539
C -0.1055 -0.4299 -1.1389
C 0.8189 -1.5960 -0.7896
C 0.1603 -2.8918 -0.7127
N -0.4011 -3.9005 -0.6662
C 1.4278 -1.1684 0.5487
O 1.9374 -1.8430 1.3805
O 1.3191 0.1872 0.6528
H -2.0018 2.0559 1.8724
H -0.5765 1.0572 2.2807
H -1.8682 0.4115 1.2054
H 1.2999 1.2611 -1.1111
H -1.0914 -0.5916 -0.7068
H -0.2243 -0.2641 -2.2036
H 1.6472 -1.6622 -1.4991

19
CS(=O)(=O)[C@@H]1C[C@H](C#N)C(=O)O1 conformer 4, 4.52 kcal/mol
C -2.3040 0.5426 -1.4113
S -1.8514 0.5192 0.2948
O -2.0779 -0.7954 0.8104
O -2.4097 1.6715 0.9267
C -0.0578 0.7603 0.1993
C 0.6662 -0.3968 -0.4870
C 1.9550 -0.4726 0.3289
C 2.5697 -1.7911 0.3764
N 3.0436 -2.8447 0.3707
C 1.5239 0.0414 1.7055
O 2.0563 -0.1134 2.7529
O 0.4016 0.7985 1.5409
H -2.0141 1.4935 -1.8501
H -1.8515 -0.3004 -1.9259
H -3.3876 0.4458 -1.4192
H 0.1120 1.7314 -0.2691
H 0.8369 -0.2160 -1.5438
H 0.0946 -1.3150 -0.3574
H 2.6941 0.2413 -0.0426